Computed conformers (isolated molecules, atoms numbered as in the SMILES, hydrogens last, machine-learned potential, ±0.004 eV):

C=C[C@@H](Cl)OC/C=C/c1ccc(C(F)(F)F)cc1

conformer: shape, energy above the lowest (eV)
- 1: C1-C2-C3-Cl4 111°; C2-C3-O5-C6 173°; C3-O5-C6-C7 -63°; O5-C6-C7-C8 118°; C7-C8-C9-C10 -13°, 0.000
- 2: C1-C2-C3-Cl4 -124°; C2-C3-O5-C6 173°; C3-O5-C6-C7 -62°; O5-C6-C7-C8 117°; C7-C8-C9-C10 -18°, 0.003
- 3: C1-C2-C3-Cl4 -125°; C2-C3-O5-C6 164°; C3-O5-C6-C7 -81°; O5-C6-C7-C8 -6°; C7-C8-C9-C10 16°, 0.035
- 4: C1-C2-C3-Cl4 112°; C2-C3-O5-C6 172°; C3-O5-C6-C7 -168°; O5-C6-C7-C8 -124°; C7-C8-C9-C10 169°, 0.042
- 5: C1-C2-C3-Cl4 111°; C2-C3-O5-C6 172°; C3-O5-C6-C7 -178°; O5-C6-C7-C8 126°; C7-C8-C9-C10 11°, 0.048

C=C[C@@H](Cl)OC/C=C\c1ccc(C(F)(F)F)cc1

- 1: C1-C2-C3-Cl4 114°; C2-C3-O5-C6 170°; C3-O5-C6-C7 -178°; O5-C6-C7-C8 96°; C7-C8-C9-C10 142°, 0.000
- 2: C1-C2-C3-Cl4 111°; C2-C3-O5-C6 175°; C3-O5-C6-C7 -65°; O5-C6-C7-C8 121°; C7-C8-C9-C10 48°, 0.010
- 3: C1-C2-C3-Cl4 -123°; C2-C3-O5-C6 173°; C3-O5-C6-C7 -64°; O5-C6-C7-C8 126°; C7-C8-C9-C10 -134°, 0.011
- 4: C1-C2-C3-Cl4 -123°; C2-C3-O5-C6 170°; C3-O5-C6-C7 -63°; O5-C6-C7-C8 -28°; C7-C8-C9-C10 135°, 0.034
- 5: C1-C2-C3-Cl4 -117°; C2-C3-O5-C6 174°; C3-O5-C6-C7 176°; O5-C6-C7-C8 -27°; C7-C8-C9-C10 -44°, 0.048

C=C[C@@H](Cl)OC/C=C\c1ccccc1

- 1: C1-C2-C3-Cl4 110°; C2-C3-O5-C6 171°; C3-O5-C6-C7 -173°; O5-C6-C7-C8 -99°; C7-C8-C9-C10 37°, 0.000
- 2: C1-C2-C3-Cl4 -126°; C2-C3-O5-C6 169°; C3-O5-C6-C7 -66°; O5-C6-C7-C8 132°; C7-C8-C9-C10 -138°, 0.012
- 3: C1-C2-C3-Cl4 109°; C2-C3-O5-C6 172°; C3-O5-C6-C7 -68°; O5-C6-C7-C8 119°; C7-C8-C9-C10 49°, 0.017
- 4: C1-C2-C3-Cl4 -130°; C2-C3-O5-C6 169°; C3-O5-C6-C7 -170°; O5-C6-C7-C8 39°; C7-C8-C9-C10 42°, 0.086

C=C[C@@H](Cl)OC/C=C/c1ccco1

- 1: C1-C2-C3-Cl4 110°; C2-C3-O5-C6 174°; C3-O5-C6-C7 -62°; O5-C6-C7-C8 116°; C7-C8-C9-C10 179°, 0.000
- 2: C1-C2-C3-Cl4 110°; C2-C3-O5-C6 172°; C3-O5-C6-C7 -175°; O5-C6-C7-C8 1°; C7-C8-C9-C10 -179°, 0.042
- 3: C1-C2-C3-Cl4 -128°; C2-C3-O5-C6 166°; C3-O5-C6-C7 177°; O5-C6-C7-C8 -7°; C7-C8-C9-C10 176°, 0.047
- 4: C1-C2-C3-Cl4 110°; C2-C3-O5-C6 172°; C3-O5-C6-C7 -169°; O5-C6-C7-C8 -123°; C7-C8-C9-C10 -179°, 0.049
- 5: C1-C2-C3-Cl4 -125°; C2-C3-O5-C6 169°; C3-O5-C6-C7 179°; O5-C6-C7-C8 121°; C7-C8-C9-C10 -180°, 0.051

C=C[C@@H](Cl)OC/C=C\c1ccncc1

- 1: C1-C2-C3-Cl4 111°; C2-C3-O5-C6 171°; C3-O5-C6-C7 -173°; O5-C6-C7-C8 -98°; C7-C8-C9-C10 37°, 0.000
- 2: C1-C2-C3-Cl4 -125°; C2-C3-O5-C6 168°; C3-O5-C6-C7 -177°; O5-C6-C7-C8 95°; C7-C8-C9-C10 141°, 0.009
- 3: C1-C2-C3-Cl4 -125°; C2-C3-O5-C6 172°; C3-O5-C6-C7 -65°; O5-C6-C7-C8 129°; C7-C8-C9-C10 44°, 0.021
- 4: C1-C2-C3-Cl4 -130°; C2-C3-O5-C6 167°; C3-O5-C6-C7 -68°; O5-C6-C7-C8 -36°; C7-C8-C9-C10 138°, 0.063

C=C[C@@H](F)OC/C=C/C(C)(C)C

- 1: C1-C2-C3-F4 -134°; C2-C3-O5-C6 170°; C3-O5-C6-C7 -73°; O5-C6-C7-C8 119°; C7-C8-C9-C10 -122°, 0.000
- 2: C1-C2-C3-F4 6°; C2-C3-O5-C6 169°; C3-O5-C6-C7 -72°; O5-C6-C7-C8 119°; C7-C8-C9-C10 121°, 0.003
- 3: C1-C2-C3-F4 114°; C2-C3-O5-C6 165°; C3-O5-C6-C7 -82°; O5-C6-C7-C8 -8°; C7-C8-C9-C10 -121°, 0.014
- 4: C1-C2-C3-F4 114°; C2-C3-O5-C6 174°; C3-O5-C6-C7 -169°; O5-C6-C7-C8 -119°; C7-C8-C9-C10 1°, 0.016
- 5: C1-C2-C3-F4 -131°; C2-C3-O5-C6 172°; C3-O5-C6-C7 -176°; O5-C6-C7-C8 126°; C7-C8-C9-C10 -118°, 0.033